**Computed conformers (isolated molecules, atoms numbered as in the SMILES, hydrogens last, ±0.1 kcal/mol)**

CS(=O)(=O)c1cccc(CCC2CC2)c1:

| conformer | shape | energy above the lowest (kcal/mol) |
| --- | --- | --- |
| 1 | C1-S2-C5-C6 95°; C8-C9-C10-C11 83°; C9-C10-C11-C12 64°; C10-C11-C12-C13 -158° | 0.00 |
| 2 | C1-S2-C5-C6 93°; C8-C9-C10-C11 81°; C9-C10-C11-C12 61°; C10-C11-C12-C13 80° | 0.01 |
| 3 | C1-S2-C5-C6 91°; C8-C9-C10-C11 101°; C9-C10-C11-C12 -63°; C10-C11-C12-C13 -80° | 0.21 |
| 4 | C1-S2-C5-C6 -88°; C8-C9-C10-C11 104°; C9-C10-C11-C12 -62°; C10-C11-C12-C13 -152° | 0.31 |
| 5 | C1-S2-C5-C6 -88°; C8-C9-C10-C11 -84°; C9-C10-C11-C12 180°; C10-C11-C12-C13 154° | 0.38 |

CS(=O)(=O)c1cccc(CCN)c1:

| conformer | shape | energy above the lowest (kcal/mol) |
| --- | --- | --- |
| 1 | C1-S2-C5-C6 -89°; C8-C9-C10-C11 -97°; C9-C10-C11-N12 63°; C10-C11-N12-H24 -69° | 0.00 |
| 2 | C1-S2-C5-C6 -84°; C8-C9-C10-C11 99°; C9-C10-C11-N12 -62°; C10-C11-N12-H24 -176° | 0.32 |
| 3 | C1-S2-C5-C6 98°; C8-C9-C10-C11 85°; C9-C10-C11-N12 65°; C10-C11-N12-H24 175° | 0.35 |
| 4 | C1-S2-C5-C6 90°; C8-C9-C10-C11 89°; C9-C10-C11-N12 -179°; C10-C11-N12-H24 -67° | 0.83 |
| 5 | C1-S2-C5-C6 -86°; C8-C9-C10-C11 92°; C9-C10-C11-N12 -178°; C10-C11-N12-H24 -66° | 0.99 |

CS(=O)(=O)c1cccc(CCO)c1:

| conformer | shape | energy above the lowest (kcal/mol) |
| --- | --- | --- |
| 1 | C1-S2-C5-C6 89°; C8-C9-C10-C11 93°; C9-C10-C11-O12 -63°; C10-C11-O12-H24 67° | 0.00 |
| 2 | C1-S2-C5-C6 85°; C8-C9-C10-C11 -95°; C9-C10-C11-O12 63°; C10-C11-O12-H24 -62° | 0.19 |
| 3 | C1-S2-C5-C6 93°; C8-C9-C10-C11 88°; C9-C10-C11-O12 65°; C10-C11-O12-H24 -65° | 0.23 |
| 4 | C1-S2-C5-C6 89°; C8-C9-C10-C11 79°; C9-C10-C11-O12 -67°; C10-C11-O12-H24 172° | 0.60 |
| 5 | C1-S2-C5-C6 88°; C8-C9-C10-C11 -82°; C9-C10-C11-O12 66°; C10-C11-O12-H24 -176° | 0.78 |

CS(=O)(=O)c1cccc(CC[N+](=O)[O-])c1:

| conformer | shape | energy above the lowest (kcal/mol) |
| --- | --- | --- |
| 1 | C1-S2-C5-C6 100°; C8-C9-C10-C11 -87°; C9-C10-C11-N12 -59°; C10-C11-N12-O13 -62° | 0.00 |
| 2 | C1-S2-C5-C6 -86°; C8-C9-C10-C11 101°; C9-C10-C11-N12 -59°; C10-C11-N12-O13 128° | 0.13 |
| 3 | C1-S2-C5-C6 85°; C8-C9-C10-C11 90°; C9-C10-C11-N12 -64°; C10-C11-N12-O13 129° | 0.49 |
| 4 | C1-S2-C5-C6 90°; C8-C9-C10-C11 92°; C9-C10-C11-N12 -178°; C10-C11-N12-O13 90° | 1.23 |

CS(=O)(=O)c1cccc(CCc2ccccc2)c1:

| conformer | shape | energy above the lowest (kcal/mol) |
| --- | --- | --- |
| 1 | C1-S2-C5-C6 97°; C8-C9-C10-C11 -83°; C9-C10-C11-C12 -58°; C10-C11-C12-C13 101° | 0.00 |
| 2 | C1-S2-C5-C6 -91°; C8-C9-C10-C11 -92°; C9-C10-C11-C12 62°; C10-C11-C12-C13 81° | 1.00 |
| 3 | C1-S2-C5-C6 89°; C8-C9-C10-C11 98°; C9-C10-C11-C12 -60°; C10-C11-C12-C13 96° | 1.01 |
| 4 | C1-S2-C5-C6 -94°; C8-C9-C10-C11 -90°; C9-C10-C11-C12 -63°; C10-C11-C12-C13 -79° | 1.24 |
| 5 | C1-S2-C5-C6 -88°; C8-C9-C10-C11 92°; C9-C10-C11-C12 -62°; C10-C11-C12-C13 97° | 1.28 |

CSCCc1cccc(-c2ccccc2)c1:

| conformer | shape | energy above the lowest (kcal/mol) |
| --- | --- | --- |
| 1 | C1-S2-C3-C4 -91°; S2-C3-C4-C5 61°; C3-C4-C5-C6 80°; C8-C9-C10-C11 39° | 0.00 |
| 2 | C1-S2-C3-C4 90°; S2-C3-C4-C5 -62°; C3-C4-C5-C6 100°; C8-C9-C10-C11 -40° | 0.32 |
| 3 | C1-S2-C3-C4 -71°; S2-C3-C4-C5 -179°; C3-C4-C5-C6 85°; C8-C9-C10-C11 140° | 0.71 |
| 4 | C1-S2-C3-C4 71°; S2-C3-C4-C5 179°; C3-C4-C5-C6 -94°; C8-C9-C10-C11 -39° | 0.74 |
| 5 | C1-S2-C3-C4 71°; S2-C3-C4-C5 179°; C3-C4-C5-C6 86°; C8-C9-C10-C11 141° | 0.75 |